A distorted molecule: calculated positions (Å) and forces (kcal/mol/Å, ±0.2); atoms in the order of the SMILES, hydrogens last

## CC(C)C=C=CC1CC1

Energy above the relaxed shape: 31.5 kcal/mol

{"atoms": ["C", "C", "C", "C", "C", "C", "C", "C", "C", "H", "H", "H", "H", "H", "H", "H", "H", "H", "H", "H", "H", "H", "H"],
 "positions": [[3.444, 0.484, 0.384], [2.225, 0.124, -0.488], [1.911, -1.368, -0.154], [1.163, 1.031, -0.32], [-0.06, 0.799, 0.06], [-1.212, 0.43, 0.538], [-2.411, 0.112, -0.394], [-3.718, 0.566, -0.063], [-3.376, -0.929, 0.113], [4.347, -0.121, 0.284], [3.765, 1.498, 0.242], [3.085, 0.455, 1.433], [2.573, 0.245, -1.52], [1.06, -1.693, -0.957], [2.75, -2.022, -0.323], [1.476, -1.53, 0.783], [1.414, 2.095, -0.518], [-1.425, 0.509, 1.498], [-2.128, 0.023, -1.394], [-3.915, 1.139, 0.923], [-4.39, 0.754, -0.846], [-3.737, -1.629, -0.538], [-3.22, -1.353, 1.175]],
 "forces": [[-14.5, 11.2, 26.9], [81.2, -75.1, 2.7], [-51.6, 10.5, -102.5], [-42.0, 75.1, 7.2], [8.2, -12.0, 8.5], [-26.2, -0.5, -123.5], [74.9, -19.8, 48.1], [-44.4, 4.7, 74.8], [23.1, 30.5, 75.9], [-10.2, -8.0, -4.8], [2.1, 16.6, -6.4], [10.2, -4.4, -7.8], [-2.0, -12.0, -2.7], [42.9, 10.3, 43.2], [8.1, -0.8, 0.9], [-10.1, 1.2, 35.1], [-3.9, -14.5, 0.8], [-19.2, 3.5, 100.6], [7.1, 1.2, -33.6], [10.9, -20.8, -44.7], [-17.5, 11.7, -17.8], [-22.2, -32.1, -38.1], [-5.0, 23.6, -42.6]]}